Calculated isomers (isolated molecules, 298.15 K):

C6H9NOS (±0.008 eV)

isomer: relative enthalpy (eV)
- C#CC/C(CSC)=N/O: 0.002
- C#CC/C(CSC)=N\O: 0.000

C9H7F3N6O2S (±0.04 eV)

- NS(=O)(=O)c1ncn(C(F)(F)F)c1/C=C/c1nccnn1: 1.471
- CSc1nnc(NC(=O)c2cnc[nH]2)c(OC(F)(F)F)n1: 0.000

C16H19FN4O3 (±0.015 eV)

- CCOc1cc(CCO)cc(F)c1/N=C/c1c[nH]c(NC(C)=O)n1: 0.191
- CCOc1cc(CCO)cc(F)c1/N=C\c1c[nH]c(NC(C)=O)n1: 0.000

C17H21NO2 (±0.013 eV)

- O=C(N[C@H]1CCC[C@@H]1C(=O)CC1CC1)c1ccccc1: 0.000
- O=C(N[C@H]1CCC[C@H]1C(=O)CC1CC1)c1ccccc1: 0.012